**Geometry of C=CCC/C(O)=C\C(=O)O, C7H10O3, calculated (isolated molecules, Å, at the energy minimum)**

20
C=CCC/C(O)=C\C(=O)O
O 3.620 1.488 -0.217
C -0.180 -0.671 -0.497
H 3.635 2.342 -0.665
H -0.584 1.049 0.714
H -0.670 -1.600 -0.786
O 1.523 1.643 -0.983
C -2.374 0.515 -0.306
H -1.350 -0.429 1.307
C 2.210 -0.280 0.274
O 0.981 -2.202 0.857
H 3.065 -0.641 0.831
C 2.361 1.014 -0.377
C 1.085 -1.018 0.211
H -3.735 -0.535 0.911
H 1.795 -2.376 1.338
H -4.468 0.395 -0.508
C -3.590 0.103 0.049
C -1.114 0.144 0.410
H 0.048 -0.091 -1.387
H -2.258 1.151 -1.177

Rotational constants (GHz): 2.095, 0.721, 0.560